# Reaction enthalpies from bond strengths (calculated, gas phase, 298.15 K, bond dissociation enthalpies in kcal/mol, from a machine-learned potential, ±0.5 kcal/mol)

Brc1nnon1 + CCl (chloromethane) -> CBr (bromomethane) + Clc1nnon1: ΔH -1.5 kcal/mol
  broken: Br-C in Brc1nnon1 85.9, C-Cl in CCl (chloromethane) 83.6
  formed: Br-C in CBr (bromomethane) 70.2, C-Cl in Clc1nnon1 100.8